## Dissociation curves (calculated, gas phase, molecules kept rigid in the shapes that they have in contact, zero with the same shapes far apart, machine-learned potential, ±0.4 kJ/mol)

### C=C=CCC and OC=O, C···H

distance (Å): interaction energy (kJ/mol)
1.94: -10
2.14: -22
2.34: -25
2.54: -23
2.74: -20
3.04: -15
3.34: -11
3.84: -6
4.34: -4
5.34: -1
6.34: -1
8.34: 0

### CC and C1=CCC=C1, C···C

3.21: -3
3.41: -8
3.61: -9
3.81: -8
4.01: -7
4.31: -5
4.61: -4
5.11: -2
5.61: -1
6.61: 0
7.61: 0
9.61: 0

### C1CCCC1 and O=CC=O, C···C

3.00: -4
3.20: -9
3.40: -10
3.60: -10
3.80: -8
4.10: -6
4.40: -4
4.90: -2
5.40: -1
6.40: -1
7.40: 0
9.40: 0

### NCCCF and C1CCOC1, N···O

2.65: -12
2.85: -24
3.05: -27
3.25: -25
3.45: -22
3.75: -17
4.05: -13
4.55: -8
5.05: -5
6.05: -2
7.05: -1
9.05: 0

### C[C@@H](Br)CC=O and CNC(C)=O, Br···C

3.64: -16
3.84: -30
4.04: -33
4.24: -31
4.44: -28
4.74: -22
5.04: -17
5.54: -11
6.04: -7
7.04: -3
8.04: -2
10.04: -1

### N#CCP and OC=O, N···H

1.55: -16
1.75: -37
1.95: -41
2.15: -39
2.35: -34
2.65: -26
2.95: -20
3.45: -13
3.95: -8
4.95: -4
5.95: -2
7.95: -1